**Reaction thermochemistry (computed, gas phase, 298.15 K, ±0.8 kcal/mol)**

reaction	type	ΔH (kcal/mol)	Gibbs energy of reaction (kcal/mol)	log10 K
O=C(O)C1NC1Cc1ccccc1 + chlorine, ClCl = O=C(O)C1NC1Cc1cccc(Cl)c1 + hydrogen chloride, Cl	chlorination of the aromatic ring	-29.6	-28.9	21.2
O=C(O)C1NC1Cc1ccccc1 + chlorine, ClCl = O=C(O)C1NC1(Cl)Cc1ccccc1 + hydrogen chloride, Cl	chlorination of a saturated carbon	-27.9	-27.0	19.8
O=C(O)C1NC1Cc1ccccc1 + methylamine, CN = CNC(=O)C1NC1Cc1ccccc1 + water, O	condensation of the acid with methylamine	-8.0	-7.2	5.2
O=C(O)C1NC1Cc1ccccc1 = c1ccc(CC2CN2)cc1 + carbon dioxide, O=C=O	loss of carbon dioxide	-2.4	-13.3	9.8
O=C(O)Nc1ncns1 + chlorine, ClCl = O=C(O)Nc1nc(Cl)ns1 + hydrogen chloride, Cl	chlorination of the aromatic ring	-27.6	-27.1	19.8
O=C(O)Nc1ncns1 + methanol, CO = COC(=O)Nc1ncns1 + water, O	esterification with methanol	-5.1	-4.1	3.0
O=C(O)Nc1ncns1 + water, O = Nc1ncns1 + O=C(O)O	hydrolysis of the C(=O)-N bond	5.2	4.1	-3.0
O=C(O)Nc1ncns1 + nitric acid, O[N+](=O)[O-] = O=C(O)Nc1nc([N+](=O)[O-])ns1 + water, O	nitration of the aromatic ring with nitric acid	-21.9	-20.6	15.1
CC1C(=O)NC(=O)C1c1ccc(N)cc1 + chlorine, ClCl = CC1(Cl)C(=O)NC(=O)C1c1ccc(N)cc1 + hydrogen chloride, Cl	chlorination of a saturated carbon	-27.3	-26.1	19.2
CC1C(=O)NC(=O)C1c1ccc(N)cc1 + chlorine, ClCl = CC1C(=O)NC(=O)C1c1ccc(N)c(Cl)c1 + hydrogen chloride, Cl	chlorination of the aromatic ring	-30.3	-29.5	21.6
CC1C(=O)NC(=O)C1c1ccc(N)cc1 + chlorine, ClCl = CC1C(=O)NC(=O)C1(Cl)c1ccc(N)cc1 + hydrogen chloride, Cl	chlorination of a saturated carbon	-26.0	-24.8	18.2
CC1C(=O)NC(=O)C1c1ccc(N)cc1 + nitric acid, O[N+](=O)[O-] = CC1C(=O)NC(=O)C1c1ccc(N)c([N+](=O)[O-])c1 + water, O	nitration of the aromatic ring with nitric acid	-32.0	-30.1	22.1
COC(=O)c1ccc2ccc(C(C)(C)C)nc2c1 + nitric acid, O[N+](=O)[O-] = COC(=O)c1cc([N+](=O)[O-])c2ccc(C(C)(C)C)nc2c1 + water, O	nitration of the aromatic ring with nitric acid	-26.3	-24.9	18.2
COC(=O)c1ccc2ccc(C(C)(C)C)nc2c1 + chlorine, ClCl = COC(=O)c1cc(Cl)c2ccc(C(C)(C)C)nc2c1 + hydrogen chloride, Cl	chlorination of the aromatic ring	-29.0	-28.5	20.9
COC(=O)c1ccc2ccc(C(C)(C)C)nc2c1 + chlorine, ClCl = COC(=O)c1ccc2ccc(C(C)(C)CCl)nc2c1 + hydrogen chloride, Cl	chlorination of a saturated carbon	-29.2	-28.2	20.7
COC(=O)c1ccc2ccc(C(C)(C)C)nc2c1 + water, O = CC(C)(C)c1ccc2ccc(C(=O)O)cc2n1 + methanol, CO	hydrolysis of the C(=O)-O bond	5.0	3.7	-2.7
C#Cc1ccc(NCc2ccc3ncncc3n2)cc1 + chlorine, ClCl = C#Cc1ccc(NCc2cc(Cl)c3ncncc3n2)cc1 + hydrogen chloride, Cl	chlorination of the aromatic ring	-27.1	-26.4	19.4
C#Cc1ccc(NCc2ccc3ncncc3n2)cc1 + nitric acid, O[N+](=O)[O-] = C#Cc1ccc(NCc2ccc3ncncc3n2)cc1[N+](=O)[O-] + water, O	nitration of the aromatic ring with nitric acid	-26.6	-25.0	18.3
C#Cc1ccc(NCc2ccc3ncncc3n2)cc1 + chlorine, ClCl = C#Cc1ccc(NC(Cl)c2ccc3ncncc3n2)cc1 + hydrogen chloride, Cl	chlorination of a saturated carbon	-32.6	-32.0	23.4
C#Cc1ccc(NCc2ccc3ncncc3n2)cc1 + nitric acid, O[N+](=O)[O-] = C#Cc1ccc(NCc2ccc3ncncc3n2)c([N+](=O)[O-])c1 + water, O	nitration of the aromatic ring with nitric acid	-31.2	-28.8	21.1
CC(=O)NN1CCN(N(C)C)CC1 + chlorine, ClCl = CC(=O)NN1CCN(N(C)C)CC1Cl + hydrogen chloride, Cl	chlorination of a saturated carbon	-30.8	-30.0	22.0
CC(=O)NN1CCN(N(C)C)CC1 + methane, C = ethane, CC + CN(C)N1CCN(NC=O)CC1	exchange of groups with methane	8.7	8.1	-5.9
CC(=O)NN1CCN(N(C)C)CC1 + water, O = acetic acid, CC(=O)O + CN(C)N1CCN(N)CC1	hydrolysis of the C(=O)-N bond	4.0	2.6	-1.9
CC(=O)NN1CCN(N(C)C)CC1 + chlorine, ClCl = CC(=O)NN1CCN(N(C)C)C(Cl)C1 + hydrogen chloride, Cl	chlorination of a saturated carbon	-28.7	-28.0	20.5
O=C=CCc1ccncc1 + nitric acid, O[N+](=O)[O-] = O=C=CCc1ccncc1[N+](=O)[O-] + water, O	nitration of the aromatic ring with nitric acid	-26.7	-24.8	18.2
O=C=CCc1ccncc1 + methane, C = CC=C=O + Cc1ccncc1	exchange of groups with methane	2.0	-0.8	0.6
O=C=CCc1ccncc1 + chlorine, ClCl = O=C=CCc1ccnc(Cl)c1 + hydrogen chloride, Cl	chlorination of the aromatic ring	-30.9	-30.2	22.1
O=C=CCc1ccncc1 + chlorine, ClCl = O=C=CCc1ccncc1Cl + hydrogen chloride, Cl	chlorination of the aromatic ring	-29.2	-28.3	20.8
CC(=O)OCNS(=O)(=O)c1cccc(C)c1 + chlorine, ClCl = CC(=O)OCNS(=O)(=O)c1cc(C)ccc1Cl + hydrogen chloride, Cl	chlorination of the aromatic ring	-26.4	-25.6	18.8
CC(=O)OCNS(=O)(=O)c1cccc(C)c1 + chlorine, ClCl = Cc1cccc(S(=O)(=O)NCOC(=O)CCl)c1 + hydrogen chloride, Cl	chlorination of a saturated carbon	-23.4	-22.1	16.2
CC(=O)OCNS(=O)(=O)c1cccc(C)c1 + nitric acid, O[N+](=O)[O-] = CC(=O)OCNS(=O)(=O)c1ccc([N+](=O)[O-])c(C)c1 + water, O	nitration of the aromatic ring with nitric acid	-26.8	-24.6	18.0
CC(=O)OCNS(=O)(=O)c1cccc(C)c1 + chlorine, ClCl = CC(=O)OCNS(=O)(=O)c1cccc(CCl)c1 + hydrogen chloride, Cl	chlorination of a saturated carbon	-24.4	-23.5	17.2